## Electron affinities of radicals (computed, isolated molecules, 298.15 K, ±2 kJ/mol)

| radical | anion | electron affinity (kJ/mol) |
| --- | --- | --- |
| C#CCC(CC=C)=N[O] | C#CCC(CC=C)=N[O-] | 176.7 |
| C=CCC(=N[O])C(=C)C | C=CCC(=N[O-])C(=C)C | 185.4 |
| [CH2]C(=O)C(CC=C)=NO | C=CCC(=NO)C([CH2-])=O | 205.2 |
| C=CCC(=N[O])B(O)O | C=CCC(=N[O-])B(O)O | 222.9 |
| [C]#CCC(CC=C)=NO | [C-]#CCC(CC=C)=NO | 309.5 |
| C=CCC(=NO)B([O])O | C=CCC(=NO)B([O-])O | 333.1 |
| [O]B(O)C1OC1C1CO1 | [O-]B(O)C1OC1C1CO1 | 334.7 |